Bond dissociation enthalpy by substituent (calculated, isolated molecules, 298.15 K, machine-learned potential, ±0.02 eV)

| substituent | molecule | product | bond dissociation enthalpy (eV) |
| --- | --- | --- | --- |
| bromo | CC(=O)CCC(=O)Br | C[C]=O + [CH2]CC(=O)Br | 3.682 |
| cyano | CC(=O)CCC(=O)C#N | C[C]=O + [CH2]CC(=O)C#N | 3.688 |
| methoxy | COC(=O)CCC(C)=O | [CH2]CC(=O)OC + C[C]=O | 3.698 |
| 4-pyridyl | CC(=O)CCC(=O)c1ccncc1 | C[C]=O + [CH2]CC(=O)c1ccncc1 | 3.708 |
| 2-hydroxyethyl | CC(=O)CCC(=O)CCO | C[C]=O + [CH2]CC(=O)CCO | 3.764 |

| substituent | molecule | product | bond dissociation enthalpy (eV) |
| --- | --- | --- | --- |
| carbamoyl | C#Cc1cccc(CCC(N)=O)c1 | C#Cc1cccc(C[CH]C(N)=O)c1 + [H] | 4.106 |
| nitro | C#Cc1cccc(CC[N+](=O)[O-])c1 | C#Cc1cccc(C[CH][N+](=O)[O-])c1 + [H] | 4.210 |
| ethyl | C#Cc1cccc(CCCC)c1 | C#Cc1cccc(C[CH]CC)c1 + [H] | 4.304 |
| benzyl | C#Cc1cccc(CCCc2ccccc2)c1 | C#Cc1cccc(C[CH]Cc2ccccc2)c1 + [H] | 4.306 |
| isopropyl | C#Cc1cccc(CCC(C)C)c1 | C#Cc1cccc(C[CH]C(C)C)c1 + [H] | 4.308 |